A distorted molecule, calculated positions (Å), displacements from the relaxed shape (Å), forces (kJ/mol/Å, ±0.9) and work on the way back, half of force times distance (kJ/mol). Atoms in the order of the SMILES, hydrogens last

C=C[C@@H](OC/C=C\O)C(=O)O:

21
positions, displacements, forces, work
C 0.457 1.416 -2.546 0.175 -0.068 -0.078 -1123.0 690.3 593.1 144.9
C -0.681 1.616 -1.474 -0.013 -0.033 0.080 264.9 229.1 -514.0 26.1
C -0.982 0.622 -0.312 -0.074 -0.057 0.118 429.7 276.3 -247.8 38.4
O 0.010 -0.422 -0.554 0.041 -0.026 -0.035 -342.6 48.0 173.0 10.7
C -0.508 -1.487 0.301 -0.074 0.034 0.025 1233.9 61.4 -163.2 46.7
C 0.697 -2.500 0.393 -0.017 -0.039 -0.008 -406.5 841.2 222.2 13.8
C 1.792 -2.244 0.959 -0.038 -0.107 -0.107 503.5 210.5 415.5 43.1
O 2.057 -1.099 1.659 -0.032 -0.120 -0.039 -73.7 85.8 -22.7 3.5
C -0.617 1.370 0.965 0.097 -0.037 0.068 -361.1 -62.8 -232.6 24.3
O 0.236 1.047 1.714 0.070 -0.134 0.026 -3.5 144.6 98.1 8.5
O -1.763 2.366 1.087 -0.120 0.013 0.002 66.3 -520.6 -645.8 8.0
H 0.903 0.679 -2.326 -0.030 0.055 0.118 643.9 -942.5 181.7 24.9
H 0.513 2.067 -3.289 0.098 -0.144 -0.034 44.9 246.1 -286.9 10.6
H -1.285 2.653 -1.707 0.038 0.141 -0.138 111.9 -284.7 115.2 25.9
H -2.037 0.529 -0.289 -0.081 0.180 0.172 -100.1 -139.6 -8.8 9.3
H -0.624 -1.209 1.201 0.123 -0.045 -0.062 -161.7 237.2 611.1 34.2
H -1.160 -1.915 -0.144 0.133 0.087 0.053 -839.2 -481.7 -485.2 89.6
H 0.690 -3.302 0.001 0.020 0.124 0.079 -95.0 -998.4 -521.6 83.5
H 2.704 -2.830 1.206 0.049 0.000 0.058 -108.5 -45.0 -112.7 5.9
H 1.327 -0.456 1.528 -0.073 -0.139 0.000 77.6 -35.0 12.2 0.4
H -1.433 2.661 1.805 0.009 -0.122 -0.121 238.5 439.7 819.4 75.3

Sum of the work: 727.5 kJ/mol. Energy above the relaxed shape: 724.5 kJ/mol